# Geometry of C=C/C=C\C=C\c1ccccc1, C12H12 (computed, isolated molecules, Å, at the energy minimum)

24
C=C/C=C\C=C\c1ccccc1 C12H12
C 1.66 3.00 2.33
H -2.61 -4.57 -1.92
C -1.54 -2.75 -1.99
C 0.53 0.85 -0.53
H 0.94 1.50 -1.31
C -0.27 -0.63 -2.31
H -0.25 -0.32 1.84
H 1.79 3.07 0.19
H -1.52 -2.66 -0.91
H 0.15 0.55 4.10
H -0.53 -0.93 -0.17
C 1.43 2.51 1.04
C -2.15 -3.82 -2.53
C -0.11 -0.27 -0.92
C 0.29 0.61 1.96
H 2.20 3.93 2.46
C 0.51 1.10 3.24
H 1.37 2.67 4.43
H -0.94 -1.86 -3.86
H -2.18 -3.95 -3.61
C 0.74 1.32 0.84
C 1.20 2.30 3.43
C -0.90 -1.72 -2.78
H 0.16 0.06 -3.02

Rotational constants (GHz): 2.968, 0.337, 0.302